**Proton affinities, computed (gas phase, 298.15 K, ±2 kJ/mol)**

NCCOC(=O)NCBr:

ion formed	atom	proton affinity (kJ/mol)
[NH3+]CCOC(=O)NCBr	N	948

NCCOC(=O)NCC(=O)O:

ion formed	atom	proton affinity (kJ/mol)
[NH3+]CCOC(=O)NCC(=O)O	N	963

NCCOC(=O)NCC(F)(F)F:

ion formed	atom	proton affinity (kJ/mol)
[NH3+]CCOC(=O)NCC(F)(F)F	N	950

NCCOC(=O)NCC1CC1:

ion formed	atom	proton affinity (kJ/mol)
[NH3+]CCOC(=O)NCC1CC1	N	973

NCCOC(=O)NCCO:

ion formed	atom	proton affinity (kJ/mol)
[NH3+]CCOC(=O)NCCO	N	961
NCCOC(=[OH+])NCCO	O	923

NCCOC(=O)NCO:

ion formed	atom	proton affinity (kJ/mol)
[NH3+]CCOC(=O)NCO	N	950

NCNC(=O)OCCc1ccccc1:

ion formed	atom	proton affinity (kJ/mol)
[NH3+]CNC(=O)OCCc1ccccc1	N	957
NCNC(=[OH+])OCCc1ccccc1	O	922

NCNC(=O)OCCl:

ion formed	atom	proton affinity (kJ/mol)
[NH3+]CNC(=O)OCCl	N	905
NCNC(=[OH+])OCCl	O	886

NCNC(=O)OCF:

ion formed	atom	proton affinity (kJ/mol)
[NH3+]CNC(=O)OCF	N	905
NCNC(=[OH+])OCF	O	847

NCNC(=O)OCc1ccccc1:

ion formed	atom	proton affinity (kJ/mol)
[NH3+]CNC(=O)OCc1ccccc1	N	930
NCNC(=[OH+])OCc1ccccc1	O	920

NCOC(=O)NCC(F)(F)F:

ion formed	atom	proton affinity (kJ/mol)
[NH3+]COC(=O)NCC(F)(F)F	N	894
NCOC(=[OH+])NCC(F)(F)F	O	876

NCOC(=O)NCC(N)=O:

ion formed	atom	proton affinity (kJ/mol)
NC(=O)CNC(=O)OC[NH3+]	N	939
NCOC(=O)NCC(N)=[OH+]	O	927
NCOC(=[OH+])NCC(N)=O	O	926